Vibrations, computed (gas phase, harmonic)

N#CC1=C[C@@H]1[SiH3], C4H5NSi

Frequencies (harmonic, cm-1): 84, 89, 189, 254, 270, 470, 497, 598, 611, 693, 742, 772, 934, 947, 956, 970, 996, 1056, 1151, 1311, 1790, 2251, 2256, 2261, 2272, 3066, 3294
Zero-point energy: 184.1 kJ/mol
Entropy at 298.15 K (vibrations below 60 cm^-1 counted as 60): 351.2 J/(mol K)
Rotational constants (GHz): 6.452, 1.589, 1.354

N#CC1=C[C@@H]1c1ccco1, C8H5NO

Frequencies (harmonic, cm-1): 41, 64, 172, 180, 218, 366, 426, 478, 569, 607, 638, 705, 730, 750, 764, 819, 879, 898, 933, 962, 1010, 1031, 1058, 1100, 1160, 1185, 1243, 1298, 1359, 1428, 1551, 1639, 1783, 2277, 3130, 3259, 3270, 3290, 3295
Zero-point energy: 278.5 kJ/mol
Entropy at 298.15 K (vibrations below 60 cm^-1 counted as 60): 384.3 J/(mol K)
Rotational constants (GHz): 3.152, 0.816, 0.756

N#C[C@@H]1C=C1Oc1ccccc1, C10H7NO

Frequencies (harmonic, cm-1): 7, 40, 106, 152, 219, 246, 338, 361, 399, 416, 509, 551, 565, 619, 652, 682, 697, 764, 790, 827, 831, 908, 924, 981, 993, 1003, 1019, 1044, 1048, 1079, 1103, 1173, 1188, 1227, 1258, 1332, 1354, 1370, 1494, 1530, 1642, 1653, 1868, 2282, 3123, 3191, 3199, 3211, 3218, 3246, 3318
Zero-point energy: 369.4 kJ/mol
Entropy at 298.15 K (vibrations below 60 cm^-1 counted as 60): 417.6 J/(mol K)
Rotational constants (GHz): 2.897, 0.451, 0.417

N#CCC1=C[C@@H]1C#N, C6H4N2

Frequencies (harmonic, cm-1): 46, 94, 135, 219, 300, 325, 350, 450, 556, 636, 731, 784, 912, 929, 945, 995, 1022, 1048, 1161, 1241, 1352, 1375, 1462, 1852, 2282, 2308, 3060, 3102, 3133, 3308
Zero-point energy: 216.0 kJ/mol
Entropy at 298.15 K (vibrations below 60 cm^-1 counted as 60): 368.1 J/(mol K)
Rotational constants (GHz): 6.463, 0.981, 0.926

N#CCC1=C[C@@H]1C1CCC1, C9H11N

Frequencies (harmonic, cm-1): 39, 42, 98, 124, 142, 239, 286, 338, 358, 387, 442, 576, 634, 725, 768, 792, 794, 911, 924, 935, 938, 953, 967, 993, 1029, 1039, 1080, 1099, 1160, 1203, 1212, 1236, 1245, 1256, 1260, 1272, 1288, 1330, 1357, 1425, 1462, 1481, 1491, 1517, 1828, 2304, 3042, 3048, 3049, 3054, 3056, 3068, 3092, 3108, 3115, 3131, 3288
Zero-point energy: 460.7 kJ/mol
Entropy at 298.15 K (vibrations below 60 cm^-1 counted as 60): 417.0 J/(mol K)
Rotational constants (GHz): 4.236, 0.553, 0.516

N#CCC1=C[C@@H]1CN, C6H8N2

Frequencies (harmonic, cm-1): 46, 101, 107, 168, 246, 298, 315, 356, 405, 482, 652, 725, 762, 851, 879, 926, 936, 989, 1002, 1038, 1076, 1095, 1183, 1228, 1239, 1301, 1355, 1400, 1424, 1461, 1522, 1653, 1828, 2304, 2981, 3058, 3060, 3082, 3100, 3282, 3503, 3592
Zero-point energy: 341.0 kJ/mol
Entropy at 298.15 K (vibrations below 60 cm^-1 counted as 60): 383.1 J/(mol K)
Rotational constants (GHz): 4.634, 1.096, 1.024